Calculated positions (Å), relaxed molecules. Atoms in the order of the SMILES, hydrogens last

31
C10H19NO
C -0.048 -3.018 -0.549
C 0.782 -2.007 -0.795
C 1.057 -0.892 0.166
O 0.656 0.355 -0.413
C -0.709 0.507 -0.507
C -1.262 1.681 -0.185
N -2.624 1.989 -0.214
C -2.912 3.293 -0.783
C -3.481 0.949 -0.731
C 2.538 -0.757 0.510
C 3.075 -2.056 1.100
C 2.762 0.401 1.472
H -0.218 -3.803 -1.272
H -0.575 -3.089 0.395
H 1.299 -1.940 -1.747
H 0.487 -1.055 1.090
H -1.262 -0.352 -0.864
H -0.621 2.486 0.149
H -2.745 3.323 -1.868
H -3.951 3.551 -0.582
H -2.275 4.042 -0.316
H -3.252 0.696 -1.776
H -4.516 1.280 -0.672
H -3.370 0.048 -0.128
H 3.062 -0.546 -0.427
H 2.530 -2.314 2.011
H 4.126 -1.944 1.361
H 2.980 -2.890 0.408
H 2.237 0.219 2.412
H 2.401 1.338 1.056
H 3.824 0.507 1.699

Bonds of each atom but hydrogen, with their lengths:
C1: C2 1.331, H13 1.081, H14 1.083
C2: C1 1.331, C3 1.497, H15 1.085
C3: C2 1.497, O4 1.432, C10 1.526, H16 1.098
O4: C3 1.432, C5 1.377
C5: O4 1.377, C6 1.337, H17 1.082
C6: C5 1.337, N7 1.397, H18 1.082
N7: C6 1.397, C8 1.452, C9 1.443
C8: N7 1.452, H19 1.098, H20 1.089, H21 1.089
C9: N7 1.443, H22 1.099, H23 1.088, H24 1.090
C10: C3 1.526, C11 1.524, C12 1.522, H25 1.094
C11: C10 1.524, H26 1.092, H27 1.089, H28 1.088
C12: C10 1.522, H29 1.092, H30 1.087, H31 1.091

Double bonds: C1=C2, C5=C6

SMILES: C=C[C@H](O/C=C/N(C)C)C(C)C

---

11
C2H3F3N2S
N 0.196 0.003 1.566
C 0.529 0.825 0.558
S 1.546 2.112 0.720
N -0.051 0.546 -0.669
C -0.508 -0.718 -1.073
F 0.415 -1.681 -0.983
F -0.900 -0.644 -2.336
F -1.544 -1.131 -0.329
H -0.548 -0.666 1.494
H 0.572 0.226 2.468
H 0.294 1.127 -1.416

Bonds of each atom but hydrogen, with their lengths:
N1: C2 1.343, H9 1.003, H10 1.002
C2: N1 1.343, S3 1.648, N4 1.386
S3: C2 1.648
N4: C2 1.386, C5 1.403, H11 1.007
C5: N4 1.403, F6 1.337, F7 1.325, F8 1.341
F6: C5 1.337
F7: C5 1.325
F8: C5 1.341

Double bond: C2=S3

SMILES: NC(=S)NC(F)(F)F